**Computed conformers (gas phase, atoms numbered as in the SMILES, hydrogens last, from a machine-learned potential, ±0.004 eV)**

COC(=O)c1cc2cccc(C)c2[nH]1:

conformer,shape,energy above the lowest (eV)
1,C1-O2-C3-O4 0°; O2-C3-C5-C6 0°,0.000
2,C1-O2-C3-O4 0°; O2-C3-C5-C6 -179°,0.054

C[C@@H](C[S@@](C)=O)OC(=O)CC#N:

conformer,shape,energy above the lowest (eV)
1,C1-C2-C3-S4 -179°; C2-C3-S4-C5 179°; C1-C2-O7-C8 143°; C2-O7-C8-O9 -11°; O7-C8-C10-C11 36°,0.000
2,C1-C2-C3-S4 -180°; C2-C3-S4-C5 178°; C1-C2-O7-C8 142°; C2-O7-C8-O9 -11°; O7-C8-C10-C11 159°,0.024
3,C1-C2-C3-S4 -178°; C2-C3-S4-C5 -98°; C1-C2-O7-C8 93°; C2-O7-C8-O9 -12°; O7-C8-C10-C11 20°,0.030
4,C1-C2-C3-S4 -86°; C2-C3-S4-C5 -75°; C1-C2-O7-C8 160°; C2-O7-C8-O9 0°; O7-C8-C10-C11 -37°,0.064
5,C1-C2-C3-S4 78°; C2-C3-S4-C5 -178°; C1-C2-O7-C8 167°; C2-O7-C8-O9 -2°; O7-C8-C10-C11 178°,0.074

C[C@@H](C[S@](C)=O)OC(=O)CC#N:

conformer,shape,energy above the lowest (eV)
1,C1-C2-C3-S4 76°; C2-C3-S4-C5 -169°; C1-C2-O7-C8 168°; C2-O7-C8-O9 -9°; O7-C8-C10-C11 41°,0.000
2,C1-C2-C3-S4 180°; C2-C3-S4-C5 59°; C1-C2-O7-C8 136°; C2-O7-C8-O9 -12°; O7-C8-C10-C11 37°,0.007
3,C1-C2-C3-S4 74°; C2-C3-S4-C5 -171°; C1-C2-O7-C8 169°; C2-O7-C8-O9 -11°; O7-C8-C10-C11 167°,0.014
4,C1-C2-C3-S4 179°; C2-C3-S4-C5 59°; C1-C2-O7-C8 135°; C2-O7-C8-O9 -13°; O7-C8-C10-C11 161°,0.022
5,C1-C2-C3-S4 -179°; C2-C3-S4-C5 169°; C1-C2-O7-C8 82°; C2-O7-C8-O9 -2°; O7-C8-C10-C11 30°,0.046

C[Si](C)(C)[C@@H]1CCC[C@@H]2CCCCC[C@@]21CN:

conformer,shape,energy above the lowest (eV)
1,C1-Si2-C5-C6 164°; C14-C15-C16-N17 -173°; C15-C16-N17-H47 77°; Si2 on C5 equatorial; C10 on C9 equatorial; C14 on C15 axial; C16 on C15 equatorial,0.000
2,C1-Si2-C5-C6 83°; C14-C15-C16-N17 -59°; C15-C16-N17-H47 82°; Si2 on C5 axial; C10 on C9 axial; C14 on C15 equatorial; C16 on C15 axial,0.016
3,C1-Si2-C5-C6 -48°; C14-C15-C16-N17 -177°; C15-C16-N17-H47 -165°; Si2 on C5 equatorial; C10 on C9 equatorial; C14 on C15 axial; C16 on C15 equatorial,0.020
4,C1-Si2-C5-C6 170°; C14-C15-C16-N17 -171°; C15-C16-N17-H47 -57°; Si2 on C5 equatorial; C10 on C9 equatorial; C14 on C15 axial; C16 on C15 equatorial,0.024
5,C1-Si2-C5-C6 81°; C14-C15-C16-N17 -48°; C15-C16-N17-H47 78°; Si2 on C5 equatorial; C10 on C9 equatorial; C14 on C15 axial; C16 on C15 equatorial,0.081

C[Si](C)(C)[C@@H]1CCC[C@@H]2CCCCC[C@]21CN:

conformer,shape,energy above the lowest (eV)
1,C1-Si2-C5-C6 168°; C14-C15-C16-N17 53°; C15-C16-N17-H47 171°; Si2 on C5 equatorial; C10 on C9 equatorial; C14 on C15 equatorial; C16 on C15 axial,0.000
2,C1-Si2-C5-C6 37°; C14-C15-C16-N17 55°; C15-C16-N17-H47 164°; Si2 on C5 equatorial; C10 on C9 equatorial; C14 on C15 equatorial; C16 on C15 axial,0.065
3,C1-Si2-C5-C6 -74°; C14-C15-C16-N17 60°; C15-C16-N17-H47 93°; Si2 on C5 equatorial; C10 on C9 equatorial; C14 on C15 equatorial; C16 on C15 axial,0.099
4,C1-Si2-C5-C6 45°; C14-C15-C16-N17 -175°; C15-C16-N17-H47 74°; Si2 on C5 equatorial; C10 on C9 equatorial; C14 on C15 equatorial; C16 on C15 axial,0.134

O=C(c1nnn[nH]1)c1nc(OCC(F)(F)F)sc1F:

conformer,shape,energy above the lowest (eV)
1,O1-C2-C3-N4 180°; O1-C2-C8-N9 179°; N9-C10-O11-C12 0°; C10-O11-C12-C13 -180°; O11-C12-C13-F14 -61°,0.000
2,O1-C2-C3-N4 -169°; O1-C2-C8-N9 -166°; N9-C10-O11-C12 3°; C10-O11-C12-C13 99°; O11-C12-C13-F14 -59°,0.013
3,O1-C2-C3-N4 162°; O1-C2-C8-N9 -26°; N9-C10-O11-C12 -1°; C10-O11-C12-C13 -177°; O11-C12-C13-F14 -61°,0.036
4,O1-C2-C3-N4 -6°; O1-C2-C8-N9 170°; N9-C10-O11-C12 -9°; C10-O11-C12-C13 93°; O11-C12-C13-F14 55°; hydrogen bond N7-H···N9 2.16 Å,0.053
5,O1-C2-C3-N4 0°; O1-C2-C8-N9 -180°; N9-C10-O11-C12 0°; C10-O11-C12-C13 180°; O11-C12-C13-F14 180°; hydrogen bond N7-H···N9 2.10 Å,0.057